# Bond lengths and angles, calculated (isolated molecules, atoms numbered as in the SMILES, hydrogens last)

## C=C[C@H](C=O)N/C=C\CCO

{"bond": "C1=C2", "length_angstrom": 1.330}
{"bond": "C2-C3", "length_angstrom": 1.507}
{"bond": "C3-C4", "length_angstrom": 1.525}
{"bond": "C4=O5", "length_angstrom": 1.206}
{"bond": "C3-N6", "length_angstrom": 1.436}
{"bond": "N6-C7", "length_angstrom": 1.397}
{"bond": "C7=C8", "length_angstrom": 1.339}
{"bond": "C8-C9", "length_angstrom": 1.502}
{"bond": "C9-C10", "length_angstrom": 1.525}
{"bond": "C10-O11", "length_angstrom": 1.419}

{"angle": "C1-C2-C3", "value_degrees": 124.4}
{"angle": "C2-C3-C4", "value_degrees": 107.7}
{"angle": "C2-C3-N6", "value_degrees": 113.2}
{"angle": "C4-C3-N6", "value_degrees": 114.0}
{"angle": "C3-C4-O5", "value_degrees": 124.3}
{"angle": "C3-N6-C7", "value_degrees": 116.4}
{"angle": "N6-C7-C8", "value_degrees": 125.7}
{"angle": "C7-C8-C9", "value_degrees": 124.5}
{"angle": "C8-C9-C10", "value_degrees": 113.8}
{"angle": "C9-C10-O11", "value_degrees": 112.2}

## C=C[C@H](C=O)N/C=C\CCl

{"bond": "C1=C2", "length_angstrom": 1.331}
{"bond": "C2-C3", "length_angstrom": 1.503}
{"bond": "C3-C4", "length_angstrom": 1.517}
{"bond": "C4=O5", "length_angstrom": 1.204}
{"bond": "C3-N6", "length_angstrom": 1.438}
{"bond": "N6-C7", "length_angstrom": 1.377}
{"bond": "C7=C8", "length_angstrom": 1.343}
{"bond": "C8-C9", "length_angstrom": 1.482}
{"bond": "C9-Cl10", "length_angstrom": 1.820}

{"angle": "C1-C2-C3", "value_degrees": 123.6}
{"angle": "C2-C3-C4", "value_degrees": 109.5}
{"angle": "C2-C3-N6", "value_degrees": 112.3}
{"angle": "C4-C3-N6", "value_degrees": 109.1}
{"angle": "C3-C4-O5", "value_degrees": 123.6}
{"angle": "C3-N6-C7", "value_degrees": 119.3}
{"angle": "N6-C7-C8", "value_degrees": 124.9}
{"angle": "C7-C8-C9", "value_degrees": 122.2}
{"angle": "C8-C9-Cl10", "value_degrees": 112.5}

## C=C[C@H](C=O)N/C=C\CN

{"bond": "C1=C2", "length_angstrom": 1.332}
{"bond": "C2-C3", "length_angstrom": 1.507}
{"bond": "C3-C4", "length_angstrom": 1.520}
{"bond": "C4=O5", "length_angstrom": 1.207}
{"bond": "C3-N6", "length_angstrom": 1.443}
{"bond": "N6-C7", "length_angstrom": 1.394}
{"bond": "C7=C8", "length_angstrom": 1.340}
{"bond": "C8-C9", "length_angstrom": 1.501}
{"bond": "C9-N10", "length_angstrom": 1.466}

{"angle": "C1-C2-C3", "value_degrees": 124.6}
{"angle": "C2-C3-C4", "value_degrees": 110.2}
{"angle": "C2-C3-N6", "value_degrees": 110.0}
{"angle": "C4-C3-N6", "value_degrees": 114.3}
{"angle": "C3-C4-O5", "value_degrees": 124.0}
{"angle": "C3-N6-C7", "value_degrees": 116.4}
{"angle": "N6-C7-C8", "value_degrees": 126.9}
{"angle": "C7-C8-C9", "value_degrees": 126.7}
{"angle": "C8-C9-N10", "value_degrees": 112.2}

## C=C[C@H](C=O)N/C=C/COC

{"bond": "C1=C2", "length_angstrom": 1.331}
{"bond": "C2-C3", "length_angstrom": 1.506}
{"bond": "C3-C4", "length_angstrom": 1.518}
{"bond": "C4=O5", "length_angstrom": 1.205}
{"bond": "C3-N6", "length_angstrom": 1.432}
{"bond": "N6-C7", "length_angstrom": 1.381}
{"bond": "C7=C8", "length_angstrom": 1.341}
{"bond": "C8-C9", "length_angstrom": 1.493}
{"bond": "C9-O10", "length_angstrom": 1.421}
{"bond": "O10-C11", "length_angstrom": 1.409}

{"angle": "C1-C2-C3", "value_degrees": 123.6}
{"angle": "C2-C3-C4", "value_degrees": 108.9}
{"angle": "C2-C3-N6", "value_degrees": 113.2}
{"angle": "C4-C3-N6", "value_degrees": 109.0}
{"angle": "C3-C4-O5", "value_degrees": 123.5}
{"angle": "C3-N6-C7", "value_degrees": 120.4}
{"angle": "N6-C7-C8", "value_degrees": 127.0}
{"angle": "C7-C8-C9", "value_degrees": 121.6}
{"angle": "C8-C9-O10", "value_degrees": 113.6}
{"angle": "C9-O10-C11", "value_degrees": 112.4}